Conformers of C[C@H](Oc1ccc(F)cn1)S(=O)(=O)[C@H]1CCCCC[C@H](CCO)C1 (calculated, gas phase, atoms numbered as in the SMILES, hydrogens last, from a machine-learned potential, ±0.4 kJ/mol)

conformer: shape | ΔE (kJ/mol)
- 1: C1-C2-O3-C4 142°; C2-O3-C4-C5 169°; C1-C2-S11-O12 66°; C2-S11-C14-C15 74°; C19-C20-C21-C22 166°; hydrogen bond O23-H···O12 2.17 Å | 0.00
- 2: C1-C2-O3-C4 116°; C2-O3-C4-C5 171°; C1-C2-S11-O12 53°; C2-S11-C14-C15 -84°; C19-C20-C21-C22 169° | 15.57
- 3: C1-C2-O3-C4 150°; C2-O3-C4-C5 163°; C1-C2-S11-O12 167°; C2-S11-C14-C15 99°; C19-C20-C21-C22 172°; hydrogen bond O23-H···O12 2.04 Å | 18.92
- 4: C1-C2-O3-C4 94°; C2-O3-C4-C5 172°; C1-C2-S11-O12 -62°; C2-S11-C14-C15 62°; C19-C20-C21-C22 56° | 21.35
- 5: C1-C2-O3-C4 149°; C2-O3-C4-C5 161°; C1-C2-S11-O12 -69°; C2-S11-C14-C15 63°; C19-C20-C21-C22 62° | 23.01